Tautomeric equilibria, calculated (gas phase, 298.15 K, ±0.7 kcal/mol)

tautomer A: tautomer B, ΔH (A to B) (kcal/mol), ΔG (A to B) (kcal/mol)
O=C(OC12CCCCC1CCN2)c1nnc[nH]1: O=C(OC12CCCCC1CCN2)C1N=CN=N1, 27.1, 26.9
O=C(OC12CCCCC1CCN2)c1nnc[nH]1: O=C(OC12CCCCC1CCN2)c1ncn[nH]1, -3.6, -3.2
O=C(OC12CCCCC1CCN2)c1nnc[nH]1: O=C(OC12CCCCC1CCN2)c1nc[nH]n1, -1.3, -1.2
O=C(OC12CCCSC1CC2)C1CCCCC1: OC(OC12CCCSC1CC2)=C1CCCCC1, 24.2, 23.4
O=C(OC1CCC(F)C1)C1CCCCCc2[nH]cnc21: OC(OC1CCC(F)C1)=C1CCCCCc2[nH]cnc21, 15.3, 15.5
O=C(OC1CCC(F)C1)C1CCCCCc2[nH]cnc21: O=C(OC1CCC(F)C1)C1CCCCCc2nc[nH]c21, -0.5, -0.4
O=C(OC1CCC(F)C1)C1CCCCCc2[nH]cnc21: OC(OC1CCC(F)C1)=C1CCCCCc2nc[nH]c21, 20.2, 20.5
O=C(OC1Cc2scnc2CCS1)C1CCCC(CCO)N1: OCCC1CCCC(=C(O)OC2Cc3scnc3CCS2)N1, 24.5, 24.0
O=C(OC1OCCc2cnc3ccccc3c21)C1CN1: OC(OC1OCCc2cnc3ccccc3c21)=C1CN1, 38.6, 38.4
O=C(OC=NO)C(Cl)n1nnnc1Br: O=NCOC(=O)C(Cl)n1nnnc1Br, 13.9, 14.0
O=C(OC=NO)C(Cl)n1nnnc1Br: O=NCOC(O)=C(Cl)n1nnnc1Br, 34.1, 34.0
O=C(OC=NO)C(Cl)n1nnnc1Br: ON=COC(O)=C(Cl)n1nnnc1Br, 19.1, 18.7